Pair of linked rings of single atoms of Al, Cl and H, Al8H8Cl8, computed:

Start (Å):
Cl 3.29 -0.04 0.15
H 2.72 1.57 -0.07
Al 1.63 2.72 0.09
Cl 0.00 3.30 -0.05
H -1.65 2.90 -0.08
Al -2.74 1.56 0.07
Cl -3.16 0.06 -0.07
H -2.79 -1.62 -0.01
Al -1.80 -2.92 -0.03
Cl -0.02 -3.13 -0.08
H 1.48 -2.62 0.09
Al 2.86 -1.58 -0.10
Cl 6.66 -0.09 -0.02
H 6.11 0.15 1.67
Al 4.88 0.01 2.74
Cl 3.34 0.10 3.14
H 1.71 0.03 2.91
Al 0.55 0.00 1.49
Cl 0.27 0.05 -0.06
H 0.52 -0.01 -1.58
Al 1.76 -0.11 -2.95
Cl 3.35 0.03 -3.22
H 4.91 -0.05 -2.70
Al 6.22 -0.03 -1.64

Relaxed: Al5H5Cl4 and Al3H3Cl4
Energy released: 1309 kcal/mol, ±2%

Heated to 2200 K, 1.5 ps at each temperature: AlCl3, 2 AlH2Cl, 2 AlH2 and 3 AlCl

---

Pair of linked rings of single atoms of F and Li, Li14F10:

Start (Å):
Li (3.95, -0.13, 0.04); Li (3.30, 1.88, -0.05); F (1.76, 3.24, 0.01); F (0.01, 3.66, -0.08); F (-2.06, 3.31, -0.01); F (-3.15, 1.86, 0.06); Li (-3.63, 0.03, 0.05); Li (-3.26, -1.91, -0.05); Li (-1.94, -3.38, 0.03); Li (-0.01, -3.75, 0.09); Li (1.92, -3.22, 0.04); Li (3.26, -1.93, -0.02); Li (7.74, -0.09, 0.03); Li (7.13, 0.08, 1.92); Li (5.79, 0.05, 3.12); Li (3.94, 0.05, 3.77); F (1.98, -0.02, 3.42); F (0.66, -0.03, 1.81); F (0.25, 0.07, 0.06); F (0.65, 0.08, -1.69); Li (1.96, -0.07, -3.36); F (3.94, -0.06, -3.70); F (5.76, -0.00, -3.19); Li (7.12, 0.08, -1.83)

Relaxed: Li13F10 and Li
Energy released: 1401 kcal/mol, ±2%

Heated to 2200 K, 1.5 ps at each temperature: Li12F10 and Li2

---

Snake of single atoms of H and Li, H6Li6:

Start (Å):
H -0.00 0.05 0.02
Li 0.93 1.39 -0.09
H 2.20 2.17 -0.01
Li 3.46 1.23 0.02
H 4.30 -0.23 0.06
Li 5.27 -1.61 0.01
H 6.67 -2.10 0.07
Li 7.79 -1.02 -0.02
H 8.74 0.47 -0.03
Li 9.66 1.75 -0.05
H 11.09 2.04 0.01
Li 12.15 0.74 -0.04

Relaxed: H6Li6
Energy released: 3.1 eV, ±2%

Relaxed positions (Å):
H 3.12 0.03 -0.01
Li 2.22 1.49 -0.06
H 3.37 2.71 -0.09
Li 4.66 1.50 -0.03
H 6.28 0.87 -0.01
Li 4.01 -1.44 -0.00
H 5.53 -2.13 -0.00
Li 6.81 -0.95 -0.00
H 8.54 -0.58 -0.00
Li 7.99 1.33 0.00
H 9.68 1.85 0.09
Li 10.07 0.19 0.08

---

Spider of single atoms of Ca and F, Ca18F20:

Start (Å):
Ca 2.74 -0.02 0.03
Ca 1.55 1.96 -0.05
Ca -0.59 2.48 0.04
Ca -2.09 0.79 -0.07
Ca -2.04 -0.95 -0.03
F 1.54 -1.94 -0.01
Ca 4.39 1.90 1.17
F 6.27 2.66 1.98
Ca 7.88 3.23 0.15
F 9.42 3.87 -1.64
F 1.70 4.47 1.16
F 2.66 6.39 2.05
F 3.27 7.85 0.31
F 3.73 9.33 -1.72
Ca -2.02 4.36 1.21
F -2.71 6.40 1.96
F -3.38 7.83 0.10
Ca -3.91 9.22 -1.61
F -4.40 1.76 1.21
F -6.40 2.48 1.98
Ca -7.82 3.18 0.18
Ca -9.32 3.78 -1.55
F -4.49 -1.93 1.19
Ca -6.38 -2.68 2.05
F -7.77 -3.30 0.08
Ca -9.17 -3.91 -1.68
F -1.71 -4.40 1.07
F -2.56 -6.40 1.95
Ca -3.19 -8.01 0.21
F -3.73 -9.36 -1.66
Ca 1.93 -4.42 1.17
F 2.63 -6.19 1.96
F 3.24 -7.71 0.22
Ca 3.89 -9.20 -1.59
Ca 4.39 -1.82 1.05
Ca 6.43 -2.61 2.08
F 7.91 -3.20 0.14
F 9.34 -3.73 -1.60

Relaxed: Ca18F20
Energy released: 8690 kJ/mol, ±2%

Relaxed positions (Å):
Ca (2.58, -0.84, -1.39); Ca (1.92, 2.47, -1.52); Ca (-0.84, 4.40, -0.01); Ca (-3.79, 1.76, 1.46); Ca (-1.20, -0.91, 0.66); F (2.72, -3.08, -0.86); Ca (5.34, 0.57, 0.40); F (5.96, 1.82, 2.01); Ca (7.98, 2.26, 1.32); F (9.26, 3.77, 1.67); F (-1.96, 6.06, 0.69); F (1.82, 0.67, -2.70); F (3.31, 1.10, -0.46); F (7.01, 1.54, -0.51); Ca (-3.88, 5.81, -0.33); F (-5.32, 7.19, -0.55); F (-2.32, 4.64, -1.65); Ca (-3.15, 2.70, -2.25); F (-5.26, 0.62, 2.62); F (-6.70, -1.66, 2.74); Ca (-7.10, 0.06, 1.52); Ca (-6.63, 2.93, -1.01); F (-2.80, -0.15, 1.97); Ca (-4.53, -1.64, 2.40); F (-5.47, -0.97, 0.42); Ca (-4.82, -0.64, -1.60); F (0.99, -1.01, 0.10); F (-0.38, -2.32, 2.19); Ca (-1.52, -4.29, 2.45); F (-2.32, -5.37, 0.76); Ca (1.19, -3.21, 0.83); F (0.48, -4.90, 1.93); F (-0.81, -3.03, -0.34); Ca (-2.83, -3.88, -0.67); Ca (4.82, -3.23, -0.03); Ca (7.88, -2.23, 1.70); F (6.87, -3.62, 0.47); F (4.73, -1.22, -0.93)

Heated to 2200 K, 1.5 ps at each temperature: Ca17F20 and Ca

---

Spider of single atoms of O, O39:

Start (Å):
O (1.42, -0.06, -0.07); O (0.88, 1.08, 0.02); O (-0.31, 1.21, 0.11); O (-1.16, 0.47, -0.04); O (-1.10, -0.51, 0.06); O (-0.13, -1.29, 0.07); O (0.83, -1.20, 0.03); O (2.28, 0.96, 0.53); O (3.49, 1.47, 1.15); O (4.24, 1.78, 0.08); O (4.99, 2.04, -0.84); O (0.95, 2.37, 0.52); O (1.44, 3.50, 1.06); O (1.73, 4.18, 0.17); O (2.11, 5.03, -0.87); O (-1.14, 2.35, 0.63); O (-1.34, 3.36, 1.05); O (-1.77, 4.14, 0.07); O (-2.18, 5.07, -0.96); O (-2.44, 0.95, 0.57); O (-3.33, 1.41, 1.01); O (-4.19, 1.68, 0.10); O (-4.98, 2.00, -0.88); O (-2.41, -1.03, 0.64); O (-3.35, -1.40, 1.11); O (-4.13, -1.76, 0.19); O (-5.01, -2.08, -0.87); O (-0.94, -2.35, 0.61); O (-1.44, -3.44, 1.20); O (-1.67, -4.23, 0.07); O (-2.04, -5.08, -0.86); O (1.09, -2.35, 0.56); O (1.40, -3.47, 1.12); O (1.86, -4.11, 0.07); O (2.15, -5.02, -0.92); O (2.48, -0.96, 0.70); O (3.29, -1.38, 1.08); O (4.17, -1.84, -0.02); O (4.98, -2.01, -0.97)

Relaxed: O3 and 18 O2
Energy released: 3098 kcal/mol, ±2%

---

Tree of single atoms of F, F12:

Start (Å):
F 0.04 -0.15 -0.02
F 0.05 1.24 0.05
F 0.05 2.28 -0.09
F 0.08 3.45 -0.04
F 0.08 4.66 0.02
F -0.09 5.70 -0.04
F -2.44 2.47 -0.07
F -1.26 2.18 -0.04
F 1.24 2.18 0.00
F 2.60 2.54 0.01
F -1.74 4.68 -0.10
F 1.61 4.53 -0.10

Relaxed: 5 F2 (fluorine) and 2 F
Energy released: 61.6 eV, ±2%